## Reaction enthalpies from bond strengths, computed (isolated molecules, 298.15 K, bond dissociation enthalpies in kcal/mol, machine-learned potential, ±0.5 kcal/mol)

CC1NCCC1C=NO + ClCl (chlorine) -> Cl (hydrogen chloride) + CC1NCCC1(Cl)C=NO
Broken: H-C in CC1NCCC1C=NO 83.5, Cl-Cl in ClCl (chlorine) 57.8
Formed: H-Cl in Cl (hydrogen chloride) 103.0, C-Cl in CC1NCCC1(Cl)C=NO 69.1
ΔH = 141.3 - 172.1 = -30.8 kcal/mol

O=C(C=CC[N+](=O)[O-])CO + Cl (hydrogen chloride) -> O=[N+]([O-])CCl + C=CC(=O)CO
Broken: C-C in O=C(C=CC[N+](=O)[O-])CO 99.5, Cl-H in Cl (hydrogen chloride) 103.0
Formed: C-Cl in O=[N+]([O-])CCl 77.2, C-H in C=CC(=O)CO 110.8
ΔH = 202.5 - 188.0 = 14.5 kcal/mol

NCOc1cccc(F)c1 + N (ammonia) -> NNCOc1cccc(F)c1 + [H][H] (hydrogen)
Broken: N-H in NCOc1cccc(F)c1 103.0, N-H in N (ammonia) 107.2
Formed: N-N in NNCOc1cccc(F)c1 67.0, H-H in [H][H] (hydrogen) 104.1
ΔH = 210.2 - 171.1 = 39.1 kcal/mol